## Proton affinities of C=CC(SC=CF)c1ccc(OC)cc1 (computed, gas phase, 298.15 K, from a machine-learned potential, ±0.6 kcal/mol)

{"ion_formed": "C=CC([SH+]C=CF)c1ccc(OC)cc1", "atom": "S", "proton_affinity_kcal_per_mol": 204.5}
{"ion_formed": "C=CC(SC=CF)c1ccc([OH+]C)cc1", "atom": "O", "proton_affinity_kcal_per_mol": 188.2}